Computed dissociation curves (isolated molecules, molecules kept rigid in the shapes that they have in contact, zero with the same shapes far apart, ±0.1 kcal/mol)

**CC(=O)[O-] and O=c1cc[nH]c(=O)[nH]1, O···H**

| distance (Å) | interaction energy (kcal/mol) |
| --- | --- |
| 1.18 | -23.6 |
| 1.38 | -38.3 |
| 1.58 | -41.4 |
| 1.78 | -39.7 |
| 1.98 | -36.2 |
| 2.28 | -30.5 |
| 2.58 | -25.3 |
| 3.08 | -18.9 |
| 3.58 | -14.6 |
| 4.58 | -9.3 |
| 5.58 | -6.2 |
| 7.58 | -3.5 |

**CSCCCO and Clc1ccccc1, S···C**

| distance (Å) | interaction energy (kcal/mol) |
| --- | --- |
| 3.20 | -2.4 |
| 3.40 | -4.5 |
| 3.60 | -5.0 |
| 3.80 | -4.7 |
| 4.00 | -4.1 |
| 4.30 | -3.2 |
| 4.60 | -2.4 |
| 5.10 | -1.4 |
| 5.60 | -0.9 |
| 6.60 | -0.4 |
| 7.60 | -0.2 |
| 9.60 | -0.1 |

**Cc1ccno1 and S, N···S**

| distance (Å) | interaction energy (kcal/mol) |
| --- | --- |
| 3.10 | -1.7 |
| 3.30 | -3.2 |
| 3.50 | -3.6 |
| 3.70 | -3.4 |
| 3.90 | -3.0 |
| 4.20 | -2.3 |
| 4.50 | -1.7 |
| 5.00 | -1.1 |
| 5.50 | -0.7 |
| 6.50 | -0.3 |
| 7.50 | -0.2 |
| 9.50 | -0.1 |

**C=COC[SiH3] and CNC, Si···N**

| distance (Å) | interaction energy (kcal/mol) |
| --- | --- |
| 2.20 | -3.2 |
| 2.40 | -6.3 |
| 2.60 | -7.0 |
| 2.80 | -6.6 |
| 3.00 | -5.8 |
| 3.30 | -4.4 |
| 3.60 | -3.2 |
| 4.10 | -1.8 |
| 4.60 | -1.1 |
| 5.60 | -0.4 |
| 6.60 | -0.1 |
| 8.60 | 0.0 |

**NCCC=C=O and CO, N···H**

| distance (Å) | interaction energy (kcal/mol) |
| --- | --- |
| 1.53 | -4.1 |
| 1.73 | -8.5 |
| 1.93 | -9.4 |
| 2.13 | -8.9 |
| 2.33 | -7.8 |
| 2.63 | -6.0 |
| 2.93 | -4.4 |
| 3.43 | -2.6 |
| 3.93 | -1.5 |
| 4.93 | -0.6 |
| 5.93 | -0.3 |
| 7.93 | -0.1 |

**S and Br, S···Br**

| distance (Å) | interaction energy (kcal/mol) |
| --- | --- |
| 3.53 | -1.4 |
| 3.73 | -2.7 |
| 3.93 | -3.0 |
| 4.13 | -2.9 |
| 4.33 | -2.5 |
| 4.63 | -1.9 |
| 4.93 | -1.4 |
| 5.43 | -0.8 |
| 5.93 | -0.5 |
| 6.93 | -0.2 |
| 7.93 | -0.1 |
| 9.93 | 0.0 |